Calculated isomers (isolated molecules, 298.15 K, ±1 kJ/mol)

C13H19ClN4O2S:

isomer: ΔH relative to the lowest isomer listed (kJ/mol)
O=S(=O)(NC[C@H]1C[C@H]2C[C@@H](Cl)CCC[C@H]12)c1ccnnn1: 0.0
O=S(=O)(NC[C@H]1C[C@H]2C[C@H](Cl)CCC[C@@H]12)c1ccnnn1: 1.2
O=S(=O)(NC[C@H]1C[C@H]2C[C@@H](Cl)CCC[C@@H]12)c1ccnnn1: 2.0
O=S(=O)(NC[C@H]1C[C@H]2C[C@H](Cl)CCC[C@H]12)c1ccnnn1: 4.7

C6H8FNO:

FC/N=C/C=C/[C@H]1CO1: 0.0
FC/N=C/C=C\[C@H]1CO1: 8.3
FC/N=C\C=C\[C@H]1CO1: 22.3
FC/N=C\C=C/[C@H]1CO1: 32.1

C7H12F3N:

C[C@H]1CCN[C@]1(C)C(F)(F)F: 0.0
C[C@H]1CCN[C@@]1(C)C(F)(F)F: 3.0

C9H10N8O3:

CO/N=C(/OCCCc1ncon1)c1nnnn1C#N: 0.0
CO/N=C(\OCCCc1ncon1)c1nnnn1C#N: 10.2

C8H15FS:

CC(C)(C)[C@H]1CSC[C@H]1F: 0.0
CC(C)(C)[C@H]1CSC[C@@H]1F: 2.2

C15H27NOS:

C=C[C@]12C[C@H](SC)[C@@H](CCC(C)C)C[C@@]1(OC)N2: 0.0
C=C[C@]12C[C@@H](SC)[C@H](CCC(C)C)C[C@@]1(OC)N2: 11.0